Relaxed molecules: computed positions (Å); atoms in no particular order

atom x y z
H1 -3.08 0.01 1.45
C2 -1.10 -0.16 -0.52
C3 0.85 0.73 0.68
C4 -2.49 -0.90 1.49
H5 -1.86 0.63 -0.63
H6 -1.33 -0.93 -1.26
C7 2.73 0.35 -1.85
C8 -1.10 -0.65 0.92
O9 0.75 -0.99 -2.93
H10 -0.95 1.32 1.74
H11 2.39 1.19 -2.45
H12 -0.52 -1.58 0.97
H13 -2.44 -1.23 2.53
H14 0.26 1.33 -1.38
H15 3.48 -0.22 -2.40
H16 1.24 1.75 0.77
H17 0.03 0.15 2.63
C18 0.29 0.45 -0.73
C19 -0.31 0.44 1.64
H20 1.68 0.05 0.89
H21 3.14 0.68 -0.89
H22 -3.01 -1.67 0.92
S23 1.34 -0.75 -1.59

Bonds of each atom but hydrogen, with their lengths:
C2: H5 1.10, H6 1.09, C8 1.52, C18 1.53
C3: H16 1.10, C18 1.54, C19 1.53, H20 1.09
C4: H1 1.09, C8 1.52, H13 1.09, H22 1.09
C7: H11 1.09, H15 1.09, H21 1.09, S23 1.79
C8: C2 1.52, C4 1.52, H12 1.10, C19 1.53
O9: S23 1.48
C18: C2 1.53, C3 1.54, H14 1.09, S23 1.81
C19: C3 1.53, C8 1.53, H10 1.09, H17 1.09
S23: C7 1.79, O9 1.48, C18 1.81

Double bond: O9=S23

C18 [C@@H]: H14, S23, C2 clockwise seen from C3

SMILES: C[C@@H]1CC[C@@H]([S@](C)=O)C1

Atoms in the order of the SMILES: C4, C8, C19, C3, C18, S23, C7, O9, C2


atom x y z
C1 0.19 -1.53 1.98
C2 -0.75 -0.11 0.19
H3 0.31 -1.76 3.02
H4 -0.71 -0.64 -1.86
H5 1.03 1.20 -2.54
H6 1.21 1.66 -0.83
C7 1.61 1.04 -1.63
O8 -1.92 1.67 0.89
H9 -1.01 0.15 2.33
H10 -2.40 2.36 0.45
H11 2.65 1.31 -1.81
H12 -0.34 -1.98 -0.76
C13 -0.19 -0.92 -0.94
C14 -0.54 -0.48 1.59
H15 0.70 -2.17 1.27
S16 1.59 -0.70 -1.16
N17 -1.43 0.92 -0.19

Bonds of each atom but hydrogen, with their lengths:
C1: H3 1.07, C14 1.34, H15 1.08
C2: C13 1.50, C14 1.46, N17 1.29
C7: H5 1.09, H6 1.09, H11 1.09, S16 1.80
O8: H10 0.95, N17 1.40
C13: C2 1.50, H4 1.09, H12 1.09, S16 1.81
C14: C1 1.34, C2 1.46, H9 1.08
S16: C7 1.80, C13 1.81
N17: C2 1.29, O8 1.40

Double bonds: C1=C14, C2=N17

C2=N17 E: C13 and O8 on opposite sides

SMILES: C=C/C(CSC)=N\O

Atoms in the order of the SMILES: C1, C14, C2, C13, S16, C7, N17, O8